**Bond strengths, calculated (gas phase, 298.15 K, some bonds left out, machine-learned potential, ±0.5 kcal/mol)**

**COC1CCNC1NN**

bond: radicals formed, bond dissociation enthalpy (kcal/mol)
- C-O: [CH3] (methyl radical) + NNC1NCCC1[O], 82.8
- C-O: C[O] (methoxy radical) + NNC1[CH]CCN1, 84.8
- C-N: COC1[CH]NCC1 + [NH]N, 62.5
- N-N: COC1CCNC1[NH] + [NH2] (amino radical), 66.3
- C-H: [CH2]OC1CCNC1NN + [H] (hydrogen atom), 95.9
- C-H: CO[C]1CCNC1NN + [H] (hydrogen atom), 94.2
- C-H: COC1[CH]CNC1NN + [H] (hydrogen atom), 98.1
- C-H: COC1C[CH]NC1NN + [H] (hydrogen atom), 92.1
- N-H: COC1CC[N]C1NN + [H] (hydrogen atom), 95.1
- C-H: COC1CCN[C]1NN + [H] (hydrogen atom), 91.5
- N-H: COC1CCNC1[N]N + [H] (hydrogen atom), 78.8
- N-H: COC1CCNC1N[NH] + [H] (hydrogen atom), 81.7

**COc1nnn[nH]1**

- C-O: [CH3] (methyl radical) + [O]c1nnn[nH]1, 69.2
- C-O: C[O] (methoxy radical) + [c]1nnn[nH]1, 112.9
- C-H: [CH2]Oc1nnn[nH]1 + [H] (hydrogen atom), 100.6
- N-H: COC1=NN=N[N]1 + [H] (hydrogen atom), 101.3

**CC(=O)C1C=COC1**

- C-C: [CH3] (methyl radical) + O=[C]C1C=COC1, 84.9
- C-C: C[C]=O (acetyl radical) + [CH]1C=COC1, 65.6
- C-H: [CH2]C(=O)C1C=COC1 + [H] (hydrogen atom), 96.2
- C-H: CC(=O)[C]1C=COC1 + [H] (hydrogen atom), 73.7
- C-H: CC(=O)C1[C]=COC1 + [H] (hydrogen atom), 118.7
- C-H: CC(=O)C1C=[C]OC1 + [H] (hydrogen atom), 116.1
- C-H: CC(=O)C1[CH]OC=C1 + [H] (hydrogen atom), 94.0

**FC(F)CCCCCl**

- C-F: [F] (fluorine atom) + F[CH]CCCCCl, 121.5
- C-C: F[CH]F + [CH2]CCCCl, 95.7
- C-C: [CH2]C(F)F + [CH2]CCCl, 92.1
- C-C: [CH2]CC(F)F + [CH2]CCl, 89.1
- C-C: [CH2]CCC(F)F + [CH2]Cl, 88.5
- C-Cl: [CH2]CCCC(F)F + [Cl] (chlorine atom), 85.0
- C-H: F[C](F)CCCCCl + [H] (hydrogen atom), 101.5
- C-H: FC(F)[CH]CCCCl + [H] (hydrogen atom), 100.8
- C-H: FC(F)C[CH]CCCl + [H] (hydrogen atom), 99.6
- C-H: FC(F)CC[CH]CCl + [H] (hydrogen atom), 98.3

**C=C(C)N1C=CC=CC1**

- C-C: C=[C]N1C=CC=CC1 + [CH3] (methyl radical), 98.1
- C-N: C=[C]C + C1=CC[N]C=C1, 75.8
- C-H: [CH]=C(C)N1C=CC=CC1 + [H] (hydrogen atom), 112.9
- C-H: [CH2]C(=C)N1C=CC=CC1 + [H] (hydrogen atom), 90.7
- C-H: C=C(C)N1[C]=CC=CC1 + [H] (hydrogen atom), 108.7
- C-H: C=C(C)N1C=[C]C=CC1 + [H] (hydrogen atom), 116.1
- C-H: C=C(C)N1C=C[C]=CC1 + [H] (hydrogen atom), 112.1
- C-H: C=C(C)N1C=CC=[C]C1 + [H] (hydrogen atom), 112.5
- C-H: C=C(C)N1[CH]C=CC=C1 + [H] (hydrogen atom), 69.3

**C=CCNC(=O)NCS**

- C-C: [CH]=C (vinyl radical) + [CH2]NC(=O)NCS, 94.3
- C-N: [CH2]C=C (allyl radical) + [NH]C(=O)NCS, 76.9
- C-N: C=CC[NH] + O=[C]NCS, 96.3
- C-N: C=CCN[C]=O + [NH]CS, 94.8
- C-N: C=CCNC([NH])=O + [CH2]S, 86.1
- C-S: [CH2]NC(=O)NCC=C + [SH] (sulfanyl radical), 70.8
- C-H: [CH]=CCNC(=O)NCS + [H] (hydrogen atom), 111.0
- C-H: C=[C]CNC(=O)NCS + [H] (hydrogen atom), 109.1
- C-H: C=C[CH]NC(=O)NCS + [H] (hydrogen atom), 81.8
- N-H: C=CC[N]C(=O)NCS + [H] (hydrogen atom), 103.5
- N-H: C=CCNC(=O)[N]CS + [H] (hydrogen atom), 101.9
- C-H: C=CCNC(=O)N[CH]S + [H] (hydrogen atom), 92.9
- S-H: C=CCNC(=O)NC[S] + [H] (hydrogen atom), 88.6